Calculated enthalpies of isomers (gas phase, 298.15 K)

C13H16N2 (±0.7 kcal/mol)

{"isomer": "Cc1ccc(-c2cc(C(C)C)n[nH]2)cc1", "enthalpy_above_the_lowest_of_these_kcal_per_mol": 0.0}
{"isomer": "Cc1ccc(-c2cc(C(C)C)[nH]n2)cc1", "enthalpy_above_the_lowest_of_these_kcal_per_mol": 0.0}
{"isomer": "CC(C)(C)c1cc(-c2ccccc2)n[nH]1", "enthalpy_above_the_lowest_of_these_kcal_per_mol": 0.0}
{"isomer": "CC(C)c1cc(Cc2ccccc2)[nH]n1", "enthalpy_above_the_lowest_of_these_kcal_per_mol": 4.0}

C14H25NO4S (±0.3 kcal/mol)

{"isomer": "CN(C)[C@](O)([C@H]1CCO1)[C@]12OCCCC[C@H]1COCS2", "enthalpy_above_the_lowest_of_these_kcal_per_mol": 0.0}
{"isomer": "CN(C)[C@](O)([C@H]1CCO1)[C@@]12OCCCC[C@H]1COCS2", "enthalpy_above_the_lowest_of_these_kcal_per_mol": 1.7}
{"isomer": "CN(C)[C@](O)([C@@H]1CCO1)[C@]12OCCCC[C@H]1COCS2", "enthalpy_above_the_lowest_of_these_kcal_per_mol": 4.3}
{"isomer": "CN(C)[C@](O)([C@H]1CCO1)[C@@]12OCCCC[C@@H]1COCS2", "enthalpy_above_the_lowest_of_these_kcal_per_mol": 4.7}

C5H7BrO2S (±0.4 kcal/mol)

{"isomer": "CS[C@H]1C[C@H](Br)OC1=O", "enthalpy_above_the_lowest_of_these_kcal_per_mol": 0.0}
{"isomer": "CS/C=C/C(=O)OCBr", "enthalpy_above_the_lowest_of_these_kcal_per_mol": 13.8}
{"isomer": "C=C[C@H](S)OC(=O)CBr", "enthalpy_above_the_lowest_of_these_kcal_per_mol": 17.6}
{"isomer": "C[S@](=O)[C@H](C=O)/C=C\\Br", "enthalpy_above_the_lowest_of_these_kcal_per_mol": 44.3}

C9H9NO2 (±0.5 kcal/mol)

{"isomer": "CC(=O)CC(=O)c1ccncc1", "enthalpy_above_the_lowest_of_these_kcal_per_mol": 0.0}
{"isomer": "C=C/C=C(/C(N)=O)c1ccco1", "enthalpy_above_the_lowest_of_these_kcal_per_mol": 16.5}
{"isomer": "C=C/C=C(\\C#N)C(=O)CC(C)=O", "enthalpy_above_the_lowest_of_these_kcal_per_mol": 23.0}
{"isomer": "C=C/C=C(/C(C)=O)C(=O)CC#N", "enthalpy_above_the_lowest_of_these_kcal_per_mol": 26.0}
{"isomer": "C=C/C=C(\\CC#N)C(=O)C(C)=O", "enthalpy_above_the_lowest_of_these_kcal_per_mol": 29.1}
{"isomer": "C#C/C(=C\\C=C)C(=O)NC(C)=O", "enthalpy_above_the_lowest_of_these_kcal_per_mol": 34.3}
{"isomer": "C=C/C=C(\\C(N)=O)C(=O)C#CC", "enthalpy_above_the_lowest_of_these_kcal_per_mol": 41.5}
{"isomer": "C#CCC(=O)/C(=C/C=C)C(N)=O", "enthalpy_above_the_lowest_of_these_kcal_per_mol": 45.9}

C6H12O5S (±0.5 kcal/mol)

{"isomer": "COC(=O)C[C@H](CO)S(C)(=O)=O", "enthalpy_above_the_lowest_of_these_kcal_per_mol": 0.0}
{"isomer": "CCCOC(=O)OCS(C)(=O)=O", "enthalpy_above_the_lowest_of_these_kcal_per_mol": 1.5}
{"isomer": "COC(=O)[C@H](CO)CS(C)(=O)=O", "enthalpy_above_the_lowest_of_these_kcal_per_mol": 2.6}
{"isomer": "C[S@](=O)COC(=O)OCCCO", "enthalpy_above_the_lowest_of_these_kcal_per_mol": 15.5}

C10H16O (±0.5 kcal/mol)

{"isomer": "C=CCC(=O)/C=C/CC(C)C", "enthalpy_above_the_lowest_of_these_kcal_per_mol": 0.0}
{"isomer": "C=C[C@H](CC)O/C=C/C(=C)C", "enthalpy_above_the_lowest_of_these_kcal_per_mol": 17.5}